**Calculated isomers (gas phase, 298.15 K)**

**C8H13N3O5 (±0.3 kcal/mol)**

isomer: ΔH relative to the lowest isomer listed (kcal/mol)
- CO[C@H]1N[C@@]2(C(=O)O)CCO[C@H]2N1C(N)=O: 0.0
- CO[C@H]1N[C@]2(C(=O)O)CCO[C@@H]2N1C(N)=O: 0.6
- CO[C@H]1N[C@]2(C(=O)O)CCO[C@H]2N1C(N)=O: 24.5
- CO[C@H]1N[C@@]2(C(=O)O)CCO[C@@H]2N1C(N)=O: 25.7

**C8H12O (±0.19 kcal/mol)**

- CC(C)[C@H]1C=C1[C@@H]1CO1: 0.0
- CC(C)[C@H]1C=C1[C@H]1CO1: 0.8

**C6H11F (±0.17 kcal/mol)**

- CC[C@H]1C[C@@H]1CF: 0.0
- CC[C@H]1C[C@H]1CF: 0.9

**C12H25N3 (±0.2 kcal/mol)**

- CC(C)[C@]12C[C@@H](N(C)C)N[C@H]1CCCN2: 0.0
- CC(C)[C@]12C[C@H](N(C)C)N[C@H]1CCCN2: 1.7
- CC(C)[C@]12C[C@@H](N(C)C)N[C@@H]1CCCN2: 6.7
- CC(C)[C@]12C[C@H](N(C)C)N[C@@H]1CCCN2: 6.9

**C9H17N (±0.2 kcal/mol)**

- CN1CC[C@H]2CCC[C@H]2C1: 0.0
- CN1CC[C@H]2CCC[C@@H]2C1: 0.5

**C12H19N5O2 (±0.8 kcal/mol)**

- CN(C)[C@H]1CCC[C@H]1C(=O)Nc1c[nH]c(C(N)=O)n1: 0.0
- N#C[C@H]1CNCN1C(=O)N(/C=N/O)C1CCCCC1: 66.5
- CC(C)/C(=C/c1nn[nH]c1[N+](=O)[O-])[C@H]1CCCCN1: 124.4

**C10H14BN4O3P (±0.8 kcal/mol)**

- CN(c1nccnn1)c1occc1B(O)OP(C)C: 0.0
- CP(C)OB(O)c1ccnnc1COc1cc[nH]n1: 4.8

**C10H9F3O (±0.6 kcal/mol)**

- C[C@H](C=O)c1ccc(C(F)(F)F)cc1: 0.0
- FC(F)(F)C1=CCC[C@H]1c1ccco1: 20.4
- FC(F)(F)c1ccc([C@H]2CCO2)cc1: 21.4
- FC(F)(F)[C@H](c1ccccc1)[C@@H]1CO1: 23.3
- Fc1ccc(/C=C/OCC(F)F)cc1: 28.8